Computed bond lengths and angles (isolated molecules, atoms numbered as in the SMILES, hydrogens last)

COCC=C=CCC#N

| bond | length (Å) |
| --- | --- |
| C1-O2 | 1.412 |
| O2-C3 | 1.411 |
| C3-C4 | 1.507 |
| C4=C5 | 1.307 |
| C5=C6 | 1.307 |
| C6-C7 | 1.510 |
| C7-C8 | 1.465 |
| C8#N9 | 1.156 |
| C1-H10 | 1.094 |
| C1-H11 | 1.086 |
| C1-H12 | 1.093 |
| C3-H13 | 1.089 |
| C3-H14 | 1.094 |
| C4-H15 | 1.084 |
| C6-H16 | 1.083 |
| C7-H17 | 1.088 |
| C7-H18 | 1.091 |

| angle | value (degrees) |
| --- | --- |
| C1-O2-C3 | 112.3 |
| O2-C3-C4 | 112.1 |
| C3-C4-C5 | 123.2 |
| C4-C5-C6 | 178.5 |
| C5-C6-C7 | 122.5 |
| C6-C7-C8 | 111.6 |
| C7-C8-N9 | 179.0 |

COCC=C=CCC(=O)O

| bond | length (Å) |
| --- | --- |
| C1-O2 | 1.412 |
| O2-C3 | 1.412 |
| C3-C4 | 1.506 |
| C4=C5 | 1.308 |
| C5=C6 | 1.308 |
| C6-C7 | 1.500 |
| C7-C8 | 1.506 |
| C8=O9 | 1.202 |
| C8-O10 | 1.349 |
| C1-H11 | 1.094 |
| C1-H12 | 1.086 |
| C1-H13 | 1.092 |
| C3-H14 | 1.089 |
| C3-H15 | 1.095 |
| C4-H16 | 1.084 |
| C6-H17 | 1.083 |
| C7-H18 | 1.093 |
| C7-H19 | 1.088 |
| O10-H20 | 0.965 |

| angle | value (degrees) |
| --- | --- |
| C1-O2-C3 | 112.3 |
| O2-C3-C4 | 112.4 |
| C3-C4-C5 | 123.1 |
| C4-C5-C6 | 178.5 |
| C5-C6-C7 | 123.1 |
| C6-C7-C8 | 112.2 |
| C7-C8-O9 | 126.0 |
| C7-C8-O10 | 111.1 |
| O9-C8-O10 | 122.8 |

COCC=C=CCC(C)=O

| bond | length (Å) |
| --- | --- |
| C1-O2 | 1.412 |
| O2-C3 | 1.412 |
| C3-C4 | 1.506 |
| C4=C5 | 1.309 |
| C5=C6 | 1.308 |
| C6-C7 | 1.499 |
| C7-C8 | 1.518 |
| C8-C9 | 1.507 |
| C8=O10 | 1.210 |
| C1-H11 | 1.086 |
| C1-H12 | 1.094 |
| C1-H13 | 1.092 |
| C3-H14 | 1.095 |
| C3-H15 | 1.089 |
| C4-H16 | 1.085 |
| C6-H17 | 1.083 |
| C7-H18 | 1.091 |
| C7-H19 | 1.096 |
| C9-H20 | 1.090 |
| C9-H21 | 1.085 |
| C9-H22 | 1.091 |

| angle | value (degrees) |
| --- | --- |
| C1-O2-C3 | 112.3 |
| O2-C3-C4 | 112.5 |
| C3-C4-C5 | 123.2 |
| C4-C5-C6 | 178.3 |
| C5-C6-C7 | 123.3 |
| C6-C7-C8 | 113.1 |
| C7-C8-C9 | 115.8 |
| C7-C8-O10 | 122.0 |
| C9-C8-O10 | 122.2 |

COCC=C=CCN

| bond | length (Å) |
| --- | --- |
| C1-O2 | 1.410 |
| O2-C3 | 1.413 |
| C3-C4 | 1.506 |
| C4=C5 | 1.309 |
| C5=C6 | 1.308 |
| C6-C7 | 1.513 |
| C7-N8 | 1.451 |
| C1-H9 | 1.086 |
| C1-H10 | 1.095 |
| C1-H11 | 1.093 |
| C3-H12 | 1.095 |
| C3-H13 | 1.089 |
| C4-H14 | 1.085 |
| C6-H15 | 1.085 |
| C7-H16 | 1.091 |
| C7-H17 | 1.092 |
| N8-H18 | 1.012 |
| N8-H19 | 1.012 |

| angle | value (degrees) |
| --- | --- |
| C1-O2-C3 | 112.4 |
| O2-C3-C4 | 112.6 |
| C3-C4-C5 | 123.4 |
| C4-C5-C6 | 178.7 |
| C5-C6-C7 | 123.9 |
| C6-C7-N8 | 116.6 |

COCC=C=CCc1ccccc1

| bond | length (Å) |
| --- | --- |
| C1-O2 | 1.414 |
| O2-C3 | 1.412 |
| C3-C4 | 1.506 |
| C4=C5 | 1.308 |
| C5=C6 | 1.309 |
| C6-C7 | 1.512 |
| C7-C8 | 1.503 |
| C8:C9 | 1.393 |
| C9:C10 | 1.392 |
| C10:C11 | 1.390 |
| C11:C12 | 1.392 |
| C12:C13 | 1.390 |
| C13:C8 | 1.395 |
| C1-H14 | 1.092 |
| C1-H15 | 1.095 |
| C1-H16 | 1.086 |
| C3-H17 | 1.095 |
| C3-H18 | 1.089 |
| C4-H19 | 1.085 |
| C6-H20 | 1.085 |
| C7-H21 | 1.093 |
| C7-H22 | 1.092 |
| C9-H23 | 1.083 |
| C10-H24 | 1.081 |
| C11-H25 | 1.081 |
| C12-H26 | 1.081 |
| C13-H27 | 1.083 |

| angle | value (degrees) |
| --- | --- |
| C1-O2-C3 | 112.0 |
| O2-C3-C4 | 112.4 |
| C3-C4-C5 | 123.4 |
| C4-C5-C6 | 179.0 |
| C5-C6-C7 | 125.1 |
| C6-C7-C8 | 114.2 |
| C7-C8-C9 | 120.8 |
| C7-C8-C13 | 120.5 |
| C9-C8-C13 | 118.7 |
| C8-C9-C10 | 120.8 |
| C9-C10-C11 | 120.1 |
| C10-C11-C12 | 119.6 |
| C11-C12-C13 | 120.1 |
| C12-C13-C8 | 120.7 |

COCC=C=CN(C)C

| bond | length (Å) |
| --- | --- |
| C1-O2 | 1.410 |
| O2-C3 | 1.414 |
| C3-C4 | 1.506 |
| C4=C5 | 1.310 |
| C5=C6 | 1.317 |
| C6-N7 | 1.400 |
| N7-C8 | 1.452 |
| N7-C9 | 1.446 |
| C1-H10 | 1.086 |
| C1-H11 | 1.093 |
| C1-H12 | 1.095 |
| C3-H13 | 1.095 |
| C3-H14 | 1.089 |
| C4-H15 | 1.087 |
| C6-H16 | 1.084 |
| C8-H17 | 1.098 |
| C8-H18 | 1.088 |
| C8-H19 | 1.088 |
| C9-H20 | 1.088 |
| C9-H21 | 1.099 |
| C9-H22 | 1.088 |

| angle | value (degrees) |
| --- | --- |
| C1-O2-C3 | 112.3 |
| O2-C3-C4 | 112.4 |
| C3-C4-C5 | 123.8 |
| C4-C5-C6 | 176.8 |
| C5-C6-N7 | 126.0 |
| C6-N7-C8 | 113.4 |
| C6-N7-C9 | 114.5 |
| C8-N7-C9 | 113.0 |